Computed conformers (isolated molecules, atoms numbered as in the SMILES, hydrogens last, from a machine-learned potential, ±0.004 eV):

**O=C1OC[C@H](c2ccc(Cl)cc2)[C@H]1CCl**

{"conformer": "1", "shape": "C4-C5-C6-C7 -53°; C5-C13-C14-Cl15 53°", "relative_energy_ev": 0.000}
{"conformer": "2", "shape": "C4-C5-C6-C7 -63°; C5-C13-C14-Cl15 -67°", "relative_energy_ev": 0.030}
{"conformer": "3", "shape": "C4-C5-C6-C7 -35°; C5-C13-C14-Cl15 -68°", "relative_energy_ev": 0.058}
{"conformer": "4", "shape": "C4-C5-C6-C7 -61°; C5-C13-C14-Cl15 -164°", "relative_energy_ev": 0.122}
{"conformer": "5", "shape": "C4-C5-C6-C7 -103°; C5-C13-C14-Cl15 -161°", "relative_energy_ev": 0.145}

**CCc1cc(CC#N)c(F)c(COC(F)(F)F)n1**

{"conformer": "1", "shape": "C1-C2-C3-C4 104°; C4-C5-C6-C7 0°; C9-C11-C12-O13 -73°; C11-C12-O13-C14 170°; C12-O13-C14-F15 -63°", "relative_energy_ev": 0.000}
{"conformer": "2", "shape": "C1-C2-C3-C4 -107°; C4-C5-C6-C7 -95°; C9-C11-C12-O13 75°; C11-C12-O13-C14 -173°; C12-O13-C14-F15 -58°", "relative_energy_ev": 0.062}
{"conformer": "3", "shape": "C1-C2-C3-C4 -107°; C4-C5-C6-C7 77°; C9-C11-C12-O13 -70°; C11-C12-O13-C14 172°; C12-O13-C14-F15 -62°", "relative_energy_ev": 0.062}
{"conformer": "4", "shape": "C1-C2-C3-C4 -108°; C4-C5-C6-C7 -89°; C9-C11-C12-O13 72°; C11-C12-O13-C14 -176°; C12-O13-C14-F15 -60°", "relative_energy_ev": 0.063}
{"conformer": "5", "shape": "C1-C2-C3-C4 -108°; C4-C5-C6-C7 100°; C9-C11-C12-O13 -62°; C11-C12-O13-C14 -80°; C12-O13-C14-F15 -177°", "relative_energy_ev": 0.076}

**C=CCCC(N)(O)O**

{"conformer": "1", "shape": "C1-C2-C3-C4 -119°; C2-C3-C4-C5 68°; C3-C4-C5-N6 174°; C4-C5-N6-H16 -44°; C4-C5-O7-H18 170°", "relative_energy_ev": 0.000}
{"conformer": "2", "shape": "C1-C2-C3-C4 -119°; C2-C3-C4-C5 66°; C3-C4-C5-N6 169°; C4-C5-N6-H16 167°; C4-C5-O7-H18 61°", "relative_energy_ev": 0.049}
{"conformer": "3", "shape": "C1-C2-C3-C4 0°; C2-C3-C4-C5 180°; C3-C4-C5-N6 -63°; C4-C5-N6-H16 -57°; C4-C5-O7-H18 166°", "relative_energy_ev": 0.054}
{"conformer": "4", "shape": "C1-C2-C3-C4 -118°; C2-C3-C4-C5 -180°; C3-C4-C5-N6 61°; C4-C5-N6-H16 38°; C4-C5-O7-H18 -166°", "relative_energy_ev": 0.067}
{"conformer": "5", "shape": "C1-C2-C3-C4 118°; C2-C3-C4-C5 178°; C3-C4-C5-N6 -62°; C4-C5-N6-H16 -74°; C4-C5-O7-H18 -59°", "relative_energy_ev": 0.067}

**O=NOCCO**

{"conformer": "1", "shape": "O1-N2-O3-C4 -180°; N2-O3-C4-C5 125°; O3-C4-C5-O6 -64°; C4-C5-O6-H11 66°", "relative_energy_ev": 0.000}
{"conformer": "2", "shape": "O1-N2-O3-C4 176°; N2-O3-C4-C5 -98°; O3-C4-C5-O6 -60°; C4-C5-O6-H11 56°", "relative_energy_ev": 0.001}
{"conformer": "3", "shape": "O1-N2-O3-C4 175°; N2-O3-C4-C5 -103°; O3-C4-C5-O6 70°; C4-C5-O6-H11 -167°", "relative_energy_ev": 0.044}
{"conformer": "4", "shape": "O1-N2-O3-C4 -178°; N2-O3-C4-C5 94°; O3-C4-C5-O6 176°; C4-C5-O6-H11 179°", "relative_energy_ev": 0.065}
{"conformer": "5", "shape": "O1-N2-O3-C4 -177°; N2-O3-C4-C5 91°; O3-C4-C5-O6 176°; C4-C5-O6-H11 74°", "relative_energy_ev": 0.073}

**CCC(Cl)CC**

{"conformer": "1", "shape": "C1-C2-C3-Cl4 -63°; C2-C3-C5-C6 -175°", "relative_energy_ev": 0.000}
{"conformer": "2", "shape": "C1-C2-C3-Cl4 -65°; C2-C3-C5-C6 171°", "relative_energy_ev": 0.027}
{"conformer": "3", "shape": "C1-C2-C3-Cl4 177°; C2-C3-C5-C6 -56°", "relative_energy_ev": 0.037}
{"conformer": "4", "shape": "C1-C2-C3-Cl4 -147°; C2-C3-C5-C6 -59°", "relative_energy_ev": 0.142}

**Nc1ccc([C@H](CF)C(=O)O)cc1**

{"conformer": "1", "shape": "H14-N1-C2-C3 -26°; C4-C5-C6-C7 -110°; C5-C6-C7-F8 174°; C5-C6-C9-O10 83°; C6-C9-O11-H21 178°", "relative_energy_ev": 0.000}
{"conformer": "2", "shape": "H14-N1-C2-C3 156°; C4-C5-C6-C7 -112°; C5-C6-C7-F8 65°; C5-C6-C9-O10 96°; C6-C9-O11-H21 177°", "relative_energy_ev": 0.046}
{"conformer": "3", "shape": "H14-N1-C2-C3 156°; C4-C5-C6-C7 67°; C5-C6-C7-F8 -70°; C5-C6-C9-O10 8°; C6-C9-O11-H21 -179°", "relative_energy_ev": 0.100}
{"conformer": "4", "shape": "H14-N1-C2-C3 -27°; C4-C5-C6-C7 60°; C5-C6-C7-F8 65°; C5-C6-C9-O10 -94°; C6-C9-O11-H21 -178°", "relative_energy_ev": 0.105}